## Enthalpies of homolysis, calculated (isolated molecules, 298.15 K, ±1.9 kJ/mol)

### OCCn1nnnc1F

bond: radicals formed; enthalpy of homolysis (kJ/mol)
C-F: OCCn1[c]nnn1 + [F] (fluorine atom); 542.0
O-H: [O]CCn1nnnc1F + [H] (hydrogen atom); 448.9
C-O: [OH] (hydroxyl radical) + [CH2]Cn1nnnc1F; 402.9
C-H: OC[CH]n1nnnc1F + [H] (hydrogen atom); 402.8
C-N: [CH2]CO + FC1=NN=N[N]1; 400.4
C-H: O[CH]Cn1nnnc1F + [H] (hydrogen atom); 397.8
C-C: [CH2]O + [CH2]n1nnnc1F; 354.2

### C#CCC(O)C=C

C-H: [C]#CCC(O)C=C + [H] (hydrogen atom); 558.1
C-C: [C]#C + [CH2]C(O)C=C; 530.1
C-H: [CH]=CC(O)CC#C + [H] (hydrogen atom); 466.7
C-H: C#CCC(O)[C]=C + [H] (hydrogen atom); 457.6
O-H: C#CCC([O])C=C + [H] (hydrogen atom); 451.1
C-C: C#CC[CH]O + [CH]=C (vinyl radical); 408.1
C-H: C#C[CH]C(O)C=C + [H] (hydrogen atom); 381.3
C-O: C#CC[CH]C=C + [OH] (hydroxyl radical); 346.6
C-H: C#CC[C](O)C=C + [H] (hydrogen atom); 339.8
C-C: C#C[CH2] + C=C[CH]O; 254.9

### CC(=O)c1cccnn1

C-H: CC(=O)c1[c]ccnn1 + [H] (hydrogen atom); 475.7
C-H: CC(=O)c1c[c]cnn1 + [H] (hydrogen atom); 467.2
C-H: CC(=O)c1cc[c]nn1 + [H] (hydrogen atom); 457.3
C-H: [CH2]C(=O)c1cccnn1 + [H] (hydrogen atom); 399.7
C-C: C[C]=O (acetyl radical) + [c]1cccnn1; 397.8
C-C: [CH3] (methyl radical) + O=[C]c1cccnn1; 375.8

### CSc1nnsn1

C-H: [CH2]Sc1nnsn1 + [H] (hydrogen atom); 400.8
C-S: C[S] + [c]1nnsn1; 385.5
C-S: [CH3] (methyl radical) + [S]c1nnsn1; 315.3

### CC(=NO)N1CCCO1

C-C: [CH3] (methyl radical) + ON=[C]N1CCCO1; 423.8
C-H: CC(=NO)N1C[CH]CO1 + [H] (hydrogen atom); 417.1
C-H: CC(=NO)N1CC[CH]O1 + [H] (hydrogen atom); 399.4
C-H: CC(=NO)N1[CH]CCO1 + [H] (hydrogen atom); 399.3
C-H: [CH2]C(=NO)N1CCCO1 + [H] (hydrogen atom); 390.2
O-H: CC(=N[O])N1CCCO1 + [H] (hydrogen atom); 365.0
C-N: C[C]=NO + C1C[N]OC1; 313.7
N-O: CC(=[N])N1CCCO1 + [OH] (hydroxyl radical); 258.4

### O=C(O)C1CNC1=O

O-H: [O]C(=O)C1CNC1=O + [H] (hydrogen atom); 463.9
C-O: O=[C]C1CNC1=O + [OH] (hydroxyl radical); 460.8
N-H: O=C(O)C1C[N]C1=O + [H] (hydrogen atom); 454.9
C-H: O=C(O)C1[CH]NC1=O + [H] (hydrogen atom); 415.0
C-H: O=C(O)[C]1CNC1=O + [H] (hydrogen atom); 408.8
C-C: O=[C]O + O=C1[CH]CN1; 384.1

### NCCOCS

N-H: [NH]CCOCS + [H] (hydrogen atom); 422.1
C-H: NC[CH]OCS + [H] (hydrogen atom); 404.5
C-H: NCCO[CH]S + [H] (hydrogen atom); 393.2
C-H: N[CH]COCS + [H] (hydrogen atom); 385.0
C-O: [CH2]CN + [O]CS; 365.2
C-N: [NH2] (amino radical) + [CH2]COCS; 364.9
S-H: NCCOC[S] + [H] (hydrogen atom); 364.6
C-C: [CH2]N + [CH2]OCS; 340.4
C-O: NCC[O] + [CH2]S; 337.3
C-S: [CH2]OCCN + [SH] (sulfanyl radical); 303.8

### NC(=O)CSCBr

N-H: [NH]C(=O)CSCBr + [H] (hydrogen atom); 470.7
C-N: [NH2] (amino radical) + O=[C]CSCBr; 412.4
C-H: NC(=O)CS[CH]Br + [H] (hydrogen atom); 390.5
C-H: NC(=O)[CH]SCBr + [H] (hydrogen atom); 376.7
C-C: N[C]=O + [CH2]SCBr; 337.1
C-S: NC(=O)C[S] + [CH2]Br; 302.4
C-S: [CH2]C(N)=O + [S]CBr; 300.5
C-Br: [CH2]SCC(N)=O + [Br] (bromine atom); 259.9